## Bond lengths and angles (calculated, gas phase, atoms numbered as in the SMILES, hydrogens last)

### CS(=O)(=O)/C=C\c1cccc(C(F)(F)F)c1

{"bond": "C1-S2", "length_angstrom": 1.765}
{"bond": "S2=O3", "length_angstrom": 1.435}
{"bond": "S2=O4", "length_angstrom": 1.432}
{"bond": "S2-C5", "length_angstrom": 1.766}
{"bond": "C5=C6", "length_angstrom": 1.339}
{"bond": "C6-C7", "length_angstrom": 1.471}
{"bond": "C7:C8", "length_angstrom": 1.397}
{"bond": "C8:C9", "length_angstrom": 1.392}
{"bond": "C9:C10", "length_angstrom": 1.387}
{"bond": "C10:C11", "length_angstrom": 1.393}
{"bond": "C11-C12", "length_angstrom": 1.501}
{"bond": "C12-F13", "length_angstrom": 1.339}
{"bond": "C12-F14", "length_angstrom": 1.340}
{"bond": "C12-F15", "length_angstrom": 1.335}
{"bond": "C11:C16", "length_angstrom": 1.385}
{"bond": "C16:C7", "length_angstrom": 1.400}
{"bond": "C1-H17", "length_angstrom": 1.088}
{"bond": "C1-H18", "length_angstrom": 1.086}
{"bond": "C1-H19", "length_angstrom": 1.086}
{"bond": "C5-H20", "length_angstrom": 1.082}
{"bond": "C6-H21", "length_angstrom": 1.085}
{"bond": "C8-H22", "length_angstrom": 1.080}
{"bond": "C9-H23", "length_angstrom": 1.080}
{"bond": "C10-H24", "length_angstrom": 1.081}
{"bond": "C16-H25", "length_angstrom": 1.081}

{"angle": "C1-S2-O3", "value_degrees": 108.2}
{"angle": "C1-S2-O4", "value_degrees": 107.7}
{"angle": "C1-S2-C5", "value_degrees": 104.7}
{"angle": "O3-S2-O4", "value_degrees": 119.8}
{"angle": "O3-S2-C5", "value_degrees": 110.3}
{"angle": "O4-S2-C5", "value_degrees": 105.2}
{"angle": "S2-C5-C6", "value_degrees": 129.1}
{"angle": "C5-C6-C7", "value_degrees": 130.4}
{"angle": "C6-C7-C8", "value_degrees": 123.2}
{"angle": "C6-C7-C16", "value_degrees": 117.6}
{"angle": "C8-C7-C16", "value_degrees": 119.1}
{"angle": "C7-C8-C9", "value_degrees": 120.2}
{"angle": "C8-C9-C10", "value_degrees": 120.6}
{"angle": "C9-C10-C11", "value_degrees": 119.3}

### CS(=O)(=O)/C=C\c1cccc(F)c1

{"bond": "C1-S2", "length_angstrom": 1.765}
{"bond": "S2=O3", "length_angstrom": 1.433}
{"bond": "S2=O4", "length_angstrom": 1.435}
{"bond": "S2-C5", "length_angstrom": 1.766}
{"bond": "C5=C6", "length_angstrom": 1.339}
{"bond": "C6-C7", "length_angstrom": 1.471}
{"bond": "C7:C8", "length_angstrom": 1.398}
{"bond": "C8:C9", "length_angstrom": 1.391}
{"bond": "C9:C10", "length_angstrom": 1.390}
{"bond": "C10:C11", "length_angstrom": 1.384}
{"bond": "C11-F12", "length_angstrom": 1.342}
{"bond": "C11:C13", "length_angstrom": 1.380}
{"bond": "C13:C7", "length_angstrom": 1.399}
{"bond": "C1-H14", "length_angstrom": 1.088}
{"bond": "C1-H15", "length_angstrom": 1.086}
{"bond": "C1-H16", "length_angstrom": 1.086}
{"bond": "C5-H17", "length_angstrom": 1.082}
{"bond": "C6-H18", "length_angstrom": 1.085}
{"bond": "C8-H19", "length_angstrom": 1.079}
{"bond": "C9-H20", "length_angstrom": 1.080}
{"bond": "C10-H21", "length_angstrom": 1.080}
{"bond": "C13-H22", "length_angstrom": 1.081}

{"angle": "C1-S2-O3", "value_degrees": 107.6}
{"angle": "C1-S2-O4", "value_degrees": 108.3}
{"angle": "C1-S2-C5", "value_degrees": 105.0}
{"angle": "O3-S2-O4", "value_degrees": 119.7}
{"angle": "O3-S2-C5", "value_degrees": 105.1}
{"angle": "O4-S2-C5", "value_degrees": 110.2}
{"angle": "S2-C5-C6", "value_degrees": 129.3}
{"angle": "C5-C6-C7", "value_degrees": 130.4}
{"angle": "C6-C7-C8", "value_degrees": 123.1}
{"angle": "C6-C7-C13", "value_degrees": 117.5}
{"angle": "C8-C7-C13", "value_degrees": 119.4}
{"angle": "C7-C8-C9", "value_degrees": 120.0}
{"angle": "C8-C9-C10", "value_degrees": 121.0}
{"angle": "C9-C10-C11", "value_degrees": 118.1}

### CS(=O)(=O)/C=C/c1cccc([SiH3])c1

{"bond": "C1-S2", "length_angstrom": 1.766}
{"bond": "S2=O3", "length_angstrom": 1.434}
{"bond": "S2=O4", "length_angstrom": 1.433}
{"bond": "S2-C5", "length_angstrom": 1.751}
{"bond": "C5=C6", "length_angstrom": 1.336}
{"bond": "C6-C7", "length_angstrom": 1.463}
{"bond": "C7:C8", "length_angstrom": 1.399}
{"bond": "C8:C9", "length_angstrom": 1.386}
{"bond": "C9:C10", "length_angstrom": 1.393}
{"bond": "C10:C11", "length_angstrom": 1.398}
{"bond": "C11-Si12", "length_angstrom": 1.866}
{"bond": "C11:C13", "length_angstrom": 1.398}
{"bond": "C13:C7", "length_angstrom": 1.397}
{"bond": "C1-H14", "length_angstrom": 1.088}
{"bond": "C1-H15", "length_angstrom": 1.086}
{"bond": "C1-H16", "length_angstrom": 1.087}
{"bond": "C5-H17", "length_angstrom": 1.081}
{"bond": "C6-H18", "length_angstrom": 1.085}
{"bond": "C8-H19", "length_angstrom": 1.081}
{"bond": "C9-H20", "length_angstrom": 1.081}
{"bond": "C10-H21", "length_angstrom": 1.083}
{"bond": "Si12-H22", "length_angstrom": 1.476}
{"bond": "Si12-H23", "length_angstrom": 1.475}
{"bond": "Si12-H24", "length_angstrom": 1.475}
{"bond": "C13-H25", "length_angstrom": 1.084}

{"angle": "C1-S2-O3", "value_degrees": 107.8}
{"angle": "C1-S2-O4", "value_degrees": 107.6}
{"angle": "C1-S2-C5", "value_degrees": 103.5}
{"angle": "O3-S2-O4", "value_degrees": 120.5}
{"angle": "O3-S2-C5", "value_degrees": 108.6}
{"angle": "O4-S2-C5", "value_degrees": 107.6}
{"angle": "S2-C5-C6", "value_degrees": 119.8}
{"angle": "C5-C6-C7", "value_degrees": 126.4}
{"angle": "C6-C7-C8", "value_degrees": 122.9}
{"angle": "C6-C7-C13", "value_degrees": 118.4}
{"angle": "C8-C7-C13", "value_degrees": 118.7}
{"angle": "C7-C8-C9", "value_degrees": 120.3}
{"angle": "C8-C9-C10", "value_degrees": 120.2}
{"angle": "C9-C10-C11", "value_degrees": 120.9}

### CS(=O)(=O)/C=C/c1ccccc1

{"bond": "C1-S2", "length_angstrom": 1.767}
{"bond": "S2=O3", "length_angstrom": 1.434}
{"bond": "S2=O4", "length_angstrom": 1.433}
{"bond": "S2-C5", "length_angstrom": 1.751}
{"bond": "C5=C6", "length_angstrom": 1.337}
{"bond": "C6-C7", "length_angstrom": 1.464}
{"bond": "C7:C8", "length_angstrom": 1.399}
{"bond": "C8:C9", "length_angstrom": 1.386}
{"bond": "C9:C10", "length_angstrom": 1.394}
{"bond": "C10:C11", "length_angstrom": 1.389}
{"bond": "C11:C12", "length_angstrom": 1.390}
{"bond": "C12:C7", "length_angstrom": 1.397}
{"bond": "C1-H13", "length_angstrom": 1.088}
{"bond": "C1-H14", "length_angstrom": 1.086}
{"bond": "C1-H15", "length_angstrom": 1.086}
{"bond": "C5-H16", "length_angstrom": 1.081}
{"bond": "C6-H17", "length_angstrom": 1.085}
{"bond": "C8-H18", "length_angstrom": 1.081}
{"bond": "C9-H19", "length_angstrom": 1.081}
{"bond": "C10-H20", "length_angstrom": 1.080}
{"bond": "C11-H21", "length_angstrom": 1.080}
{"bond": "C12-H22", "length_angstrom": 1.082}

{"angle": "C1-S2-O3", "value_degrees": 107.8}
{"angle": "C1-S2-O4", "value_degrees": 107.6}
{"angle": "C1-S2-C5", "value_degrees": 103.3}
{"angle": "O3-S2-O4", "value_degrees": 120.5}
{"angle": "O3-S2-C5", "value_degrees": 108.7}
{"angle": "O4-S2-C5", "value_degrees": 107.6}
{"angle": "S2-C5-C6", "value_degrees": 119.9}
{"angle": "C5-C6-C7", "value_degrees": 126.4}
{"angle": "C6-C7-C8", "value_degrees": 122.8}
{"angle": "C6-C7-C12", "value_degrees": 118.4}
{"angle": "C8-C7-C12", "value_degrees": 118.8}
{"angle": "C7-C8-C9", "value_degrees": 120.5}
{"angle": "C8-C9-C10", "value_degrees": 120.3}
{"angle": "C9-C10-C11", "value_degrees": 119.8}

### CS(=O)(=O)c1cccc(/C=C/C(F)(F)F)c1

{"bond": "C1-S2", "length_angstrom": 1.767}
{"bond": "S2=O3", "length_angstrom": 1.432}
{"bond": "S2=O4", "length_angstrom": 1.433}
{"bond": "S2-C5", "length_angstrom": 1.768}
{"bond": "C5:C6", "length_angstrom": 1.393}
{"bond": "C6:C7", "length_angstrom": 1.388}
{"bond": "C7:C8", "length_angstrom": 1.390}
{"bond": "C8:C9", "length_angstrom": 1.397}
{"bond": "C9-C10", "length_angstrom": 1.466}
{"bond": "C10=C11", "length_angstrom": 1.333}
{"bond": "C11-C12", "length_angstrom": 1.490}
{"bond": "C12-F13", "length_angstrom": 1.340}
{"bond": "C12-F14", "length_angstrom": 1.335}
{"bond": "C12-F15", "length_angstrom": 1.339}
{"bond": "C9:C16", "length_angstrom": 1.397}
{"bond": "C16:C5", "length_angstrom": 1.386}
{"bond": "C1-H17", "length_angstrom": 1.086}
{"bond": "C1-H18", "length_angstrom": 1.086}
{"bond": "C1-H19", "length_angstrom": 1.088}
{"bond": "C6-H20", "length_angstrom": 1.080}
{"bond": "C7-H21", "length_angstrom": 1.080}
{"bond": "C8-H22", "length_angstrom": 1.082}
{"bond": "C10-H23", "length_angstrom": 1.083}
{"bond": "C11-H24", "length_angstrom": 1.081}
{"bond": "C16-H25", "length_angstrom": 1.081}

{"angle": "C1-S2-O3", "value_degrees": 107.9}
{"angle": "C1-S2-O4", "value_degrees": 107.7}
{"angle": "C1-S2-C5", "value_degrees": 103.2}
{"angle": "O3-S2-O4", "value_degrees": 120.9}
{"angle": "O3-S2-C5", "value_degrees": 107.9}
{"angle": "O4-S2-C5", "value_degrees": 107.9}
{"angle": "S2-C5-C6", "value_degrees": 119.3}
{"angle": "S2-C5-C16", "value_degrees": 118.8}
{"angle": "C6-C5-C16", "value_degrees": 121.8}
{"angle": "C5-C6-C7", "value_degrees": 118.6}
{"angle": "C6-C7-C8", "value_degrees": 120.0}
{"angle": "C7-C8-C9", "value_degrees": 121.3}
{"angle": "C8-C9-C10", "value_degrees": 118.8}
{"angle": "C8-C9-C16", "value_degrees": 118.6}

### CS(=O)(=O)c1cccc(/C=C/C=O)c1

{"bond": "C1-S2", "length_angstrom": 1.767}
{"bond": "S2=O3", "length_angstrom": 1.432}
{"bond": "S2=O4", "length_angstrom": 1.433}
{"bond": "S2-C5", "length_angstrom": 1.767}
{"bond": "C5:C6", "length_angstrom": 1.389}
{"bond": "C6:C7", "length_angstrom": 1.392}
{"bond": "C7:C8", "length_angstrom": 1.387}
{"bond": "C8:C9", "length_angstrom": 1.401}
{"bond": "C9-C10", "length_angstrom": 1.463}
{"bond": "C10=C11", "length_angstrom": 1.342}
{"bond": "C11-C12", "length_angstrom": 1.465}
{"bond": "C12=O13", "length_angstrom": 1.211}
{"bond": "C9:C14", "length_angstrom": 1.396}
{"bond": "C14:C5", "length_angstrom": 1.389}
{"bond": "C1-H15", "length_angstrom": 1.086}
{"bond": "C1-H16", "length_angstrom": 1.088}
{"bond": "C1-H17", "length_angstrom": 1.086}
{"bond": "C6-H18", "length_angstrom": 1.081}
{"bond": "C7-H19", "length_angstrom": 1.080}
{"bond": "C8-H20", "length_angstrom": 1.081}
{"bond": "C10-H21", "length_angstrom": 1.086}
{"bond": "C11-H22", "length_angstrom": 1.082}
{"bond": "C12-H23", "length_angstrom": 1.105}
{"bond": "C14-H24", "length_angstrom": 1.082}

{"angle": "C1-S2-O3", "value_degrees": 107.7}
{"angle": "C1-S2-O4", "value_degrees": 107.7}
{"angle": "C1-S2-C5", "value_degrees": 103.3}
{"angle": "O3-S2-O4", "value_degrees": 121.0}
{"angle": "O3-S2-C5", "value_degrees": 107.9}
{"angle": "O4-S2-C5", "value_degrees": 107.8}
{"angle": "S2-C5-C6", "value_degrees": 119.4}
{"angle": "S2-C5-C14", "value_degrees": 119.1}
{"angle": "C6-C5-C14", "value_degrees": 121.4}
{"angle": "C5-C6-C7", "value_degrees": 118.7}
{"angle": "C6-C7-C8", "value_degrees": 120.3}
{"angle": "C7-C8-C9", "value_degrees": 121.0}
{"angle": "C8-C9-C10", "value_degrees": 122.7}
{"angle": "C8-C9-C14", "value_degrees": 118.6}